**Computed reaction enthalpies from bond strengths (gas phase, 298.15 K, bond dissociation enthalpies in kcal/mol, ±0.5 kcal/mol)**

CC(C)CC(=O)C=CCO + hydrogen chloride, Cl -> OCCl + C=CC(=O)CC(C)C: ΔH 7.0 kcal/mol
  broken: C-C in CC(C)CC(=O)C=CCO 97.6, Cl-H in hydrogen chloride, Cl 103.0
  formed: C-Cl in OCCl 83.2, C-H in C=CC(=O)CC(C)C 110.4